Calculated acidities (isolated molecules, 298.15 K, ±0.5 kcal/mol)

CC(=O)OCO[SiH2]c1ccc(C)cc1

ion formed: atom, deprotonation enthalpy (kcal/mol)
[CH2-]C(=O)OCO[SiH2]c1ccc(C)cc1: C, 363.1

CC(=O)OCO[SiH3]

[CH2-]C(=O)OCO[SiH3]: C, 363.6

CC(=O)[SiH2]OCc1ccc([N+](=O)[O-])cc1

[CH2-]C(=O)[SiH2]OCc1ccc([N+](=O)[O-])cc1: C, 344.2

CC(C)(C)CO[SiH2]C(=O)O

CC(C)(C)CO[SiH2]C(=O)[O-]: O, 334.8